# Calculated proton affinities (isolated molecules, 298.15 K, machine-learned potential, ±0.02 eV)

## Cc1c[nH]c(C2CC2)n1

{"ion_formed": "Cc1c[nH]c(C2CC2)[nH+]1", "atom": "N", "proton_affinity_ev": 10.200}

## Cc1c[nH]c(CO)n1

{"ion_formed": "Cc1c[nH]c(CO)[nH+]1", "atom": "N", "proton_affinity_ev": 10.112}

## Cc1c[nH]c(F)n1

{"ion_formed": "Cc1c[nH]c(F)[nH+]1", "atom": "N", "proton_affinity_ev": 9.511}

## Cc1c[nH]c(N)n1

{"ion_formed": "Cc1c[nH]c(N)[nH+]1", "atom": "N", "proton_affinity_ev": 10.156}
{"ion_formed": "Cc1c[nH]c([NH3+])n1", "atom": "N", "proton_affinity_ev": 8.803}